# Reaction thermochemistry (computed, isolated molecules, 298.15 K, from a machine-learned potential, ±0.03 eV)

reaction	reaction enthalpy (eV)	ΔG (eV)	log10 K
CC(=O)CN=CCS + NO = CC(CN=CCS)=NO + O	-0.494	-0.425	7.2
CC(=O)CN=CCS + ClCl = CC(=O)C(Cl)N=CCS + Cl	-1.263	-1.236	20.9
CC(=O)CN=CCS + C = CC=NCC(C)=O + CS	0.120	0.025	-0.4
CC(=O)CN=CCS + CN = CN=C(C)CN=CCS + O	-0.040	0.004	-0.1
CC(=O)CN=CCS + ClCl = O=C(CCl)CN=CCS + Cl	-1.058	-1.025	17.3
CC(=O)CN=CCS + [H][H] = CC(=O)CNCCS	-0.941	-0.553	9.4
CC(=O)CN=CCS + C#N = CC(O)(C#N)CN=CCS	-0.628	-0.108	1.8
CC(=O)CN=CCS + C = C=NCC(C)=O + CCS	0.348	0.260	-4.4
CC(=O)CN=CC[N+](=O)[O-] + C#N = CC(O)(C#N)CN=CC[N+](=O)[O-]	-0.612	-0.095	1.6
CC(=O)CN=CC[N+](=O)[O-] + CN = CN=C(C)CN=CC[N+](=O)[O-] + O	-0.060	-0.016	0.3
CC(=O)CN=CC[N+](=O)[O-] + C = CC=O + CCN=CC[N+](=O)[O-]	0.305	0.218	-3.7
CC(=O)CN=CC[N+](=O)[O-] + 3 [H][H] = CC(=O)CN=CCN + 2 O	-4.627	-4.494	76.0
CC(=O)CN=CC[N+](=O)[O-] + [H][H] = CC(=O)CNCC[N+](=O)[O-]	-1.093	-0.708	12.0
CC(=O)CN=CC[N+](=O)[O-] + NO = CC(CN=CC[N+](=O)[O-])=NO + O	-0.501	-0.432	7.3
CC(=O)CN=CC[N+](=O)[O-] + [H][H] = CC(O)CN=CC[N+](=O)[O-]	-0.747	-0.340	5.7
CC(=O)CN=CC[N+](=O)[O-] + O = CC(O)(O)CN=CC[N+](=O)[O-]	-0.387	0.144	-2.4